Electron affinities of radicals (computed, isolated molecules, 298.15 K, machine-learned potential, ±0.5 kcal/mol)

radical: anion, electron affinity (kcal/mol)
N#Cc1ccc([O])nc1: N#Cc1ccc([O-])nc1, 81.8